## Computed bond dissociation enthalpies (gas phase, 298.15 K, some bonds left out, ±0.5 kcal/mol)

### OOCCC1CO1

| bond | radicals formed | bond dissociation enthalpy (kcal/mol) |
| --- | --- | --- |
| O-O | hydroxyl radical, [OH] + [O]CCC1CO1 | 46.2 |
| C-O | [O]O + [CH2]CC1CO1 | 72.5 |
| O-H | [O]OCCC1CO1 + hydrogen atom, [H] | 87.3 |
| C-C | [CH2]COO + [CH]1CO1 | 99.0 |
| C-H | OOC[CH]C1CO1 + hydrogen atom, [H] | 99.5 |
| C-H | OOCC[C]1CO1 + hydrogen atom, [H] | 103.8 |
| C-H | OOCCC1[CH]O1 + hydrogen atom, [H] | 104.3 |

### C=Cc1cc(S)n[nH]1

| bond | radicals formed | bond dissociation enthalpy (kcal/mol) |
| --- | --- | --- |
| S-H | C=Cc1cc([S])n[nH]1 + hydrogen atom, [H] | 80.7 |
| C-S | C=Cc1c[c]n[nH]1 + sulfanyl radical, [SH] | 92.3 |
| N-H | C=CC1=CC(S)=N[N]1 + hydrogen atom, [H] | 94.2 |
| C-H | C=[C]c1cc(S)n[nH]1 + hydrogen atom, [H] | 104.8 |
| C-H | [CH]=Cc1cc(S)n[nH]1 + hydrogen atom, [H] | 111.0 |
| C-H | C=Cc1[c]c(S)n[nH]1 + hydrogen atom, [H] | 121.2 |
| C-C | vinyl radical, [CH]=C + Sc1c[c][nH]n1 | 123.7 |

### CN(CCl)c1cn[nH]c1

| bond | radicals formed | bond dissociation enthalpy (kcal/mol) |
| --- | --- | --- |
| C-N | methyl radical, [CH3] + ClC[N]c1cn[nH]c1 | 72.5 |
| C-N | C[N]c1cn[nH]c1 + [CH2]Cl | 72.6 |
| C-Cl | [CH2]N(C)c1cn[nH]c1 + chlorine atom, [Cl] | 80.1 |
| C-H | [CH2]N(CCl)c1cn[nH]c1 + hydrogen atom, [H] | 94.0 |
| N-H | CN(CCl)C1=C[N]N=C1 + hydrogen atom, [H] | 95.3 |
| C-H | CN([CH]Cl)c1cn[nH]c1 + hydrogen atom, [H] | 96.4 |
| C-N | C[N]CCl + [c]1cn[nH]c1 | 103.8 |
| C-H | CN(CCl)c1[c]n[nH]c1 + hydrogen atom, [H] | 117.3 |
| C-H | CN(CCl)c1[c][nH]nc1 + hydrogen atom, [H] | 120.4 |

### C#Cc1cc(N)oc1Br

| bond | radicals formed | bond dissociation enthalpy (kcal/mol) |
| --- | --- | --- |
| N-H | C#Cc1cc([NH])oc1Br + hydrogen atom, [H] | 78.8 |
| C-Br | C#Cc1[c]oc(N)c1 + bromine atom, [Br] | 87.2 |
| C-N | C#Cc1c[c]oc1Br + amino radical, [NH2] | 112.0 |
| C-H | C#Cc1[c]c(N)oc1Br + hydrogen atom, [H] | 121.5 |
| C-H | [C]#Cc1cc(N)oc1Br + hydrogen atom, [H] | 126.6 |
| C-C | [C]#C + Nc1c[c]c(Br)o1 | 147.7 |

### CC(=N)OCC1CCC1

| bond | radicals formed | bond dissociation enthalpy (kcal/mol) |
| --- | --- | --- |
| C-O | CC(=N)[O] + [CH2]C1CCC1 | 79.3 |
| C-C | [CH2]OC(C)=N + [CH]1CCC1 | 90.1 |
| C-C | methyl radical, [CH3] + N=[C]OCC1CCC1 | 94.8 |
| C-H | [CH2]C(=N)OCC1CCC1 + hydrogen atom, [H] | 96.2 |
| C-H | CC(=N)O[CH]C1CCC1 + hydrogen atom, [H] | 96.5 |
| C-O | C[C]=N + [O]CC1CCC1 | 97.5 |
| N-H | CC(=[N])OCC1CCC1 + hydrogen atom, [H] | 97.9 |
| C-H | CC(=N)OC[C]1CCC1 + hydrogen atom, [H] | 99.2 |
| C-H | CC(=N)OCC1C[CH]C1 + hydrogen atom, [H] | 99.8 |
| C-H | CC(=N)OCC1[CH]CC1 + hydrogen atom, [H] | 100.7 |

### CSC1CCC(C(F)(F)F)CC1

| bond | radicals formed | bond dissociation enthalpy (kcal/mol) |
| --- | --- | --- |
| C-S | C[S] + FC(F)(F)C1CC[CH]CC1 | 72.6 |
| C-S | methyl radical, [CH3] + FC(F)(F)C1CCC([S])CC1 | 73.8 |
| C-H | CS[C]1CCC(C(F)(F)F)CC1 + hydrogen atom, [H] | 92.6 |
| C-H | [CH2]SC1CCC(C(F)(F)F)CC1 + hydrogen atom, [H] | 93.5 |
| C-H | CSC1[CH]CC(C(F)(F)F)CC1 + hydrogen atom, [H] | 99.9 |
| C-H | CSC1CC[C](C(F)(F)F)CC1 + hydrogen atom, [H] | 99.9 |
| C-H | CSC1C[CH]C(C(F)(F)F)CC1 + hydrogen atom, [H] | 100.0 |
| C-C | CSC1CC[CH]CC1 + F[C](F)F | 101.0 |
| C-F | CSC1CCC([C](F)F)CC1 + fluorine atom, [F] | 127.9 |